Computed geometry and vibrations of C#CC[C@H](CC=O)C(C)=O, C8H10O2 (isolated molecules, Å, at the energy minimum)

Frequencies (harmonic, cm-1): 54, 65, 82, 121, 146, 162, 184, 223, 273, 295, 342, 392, 513, 582, 592, 649, 657, 680, 749, 828, 881, 943, 953, 974, 1029, 1061, 1086, 1124, 1195, 1212, 1261, 1310, 1341, 1376, 1390, 1408, 1420, 1445, 1473, 1483, 1487, 1772, 1775, 2176, 2948, 3035, 3041, 3043, 3071, 3081, 3092, 3114, 3166, 3463
Zero-point energy: 100.4 kcal/mol
Entropy at 298.15 K (vibrations below 60 cm^-1 counted as 60): 439.9 J/(mol K)
Rotational constants (GHz): 1.759, 0.961, 0.743

20
C#CC[C@H](CC=O)C(C)=O
C 0.085 -0.008 -0.004
H -0.798 1.948 0.302
C 1.661 2.256 2.206
H 0.875 0.311 -0.684
C -0.369 -1.411 -0.392
O -1.412 -1.854 0.038
C -1.593 1.123 -1.481
H 0.189 -3.222 -1.379
H 1.436 -0.847 1.468
H -2.413 1.848 -1.616
H 1.561 -2.197 -0.870
C -1.078 0.963 -0.082
H -0.139 -0.402 2.102
C 0.548 -2.203 -1.276
C 1.209 1.191 1.868
H 0.585 -1.716 -2.251
O -1.160 0.508 -2.428
H 2.066 3.186 2.518
H -1.908 0.609 0.537
C 0.655 -0.085 1.423